## Calculated bonds broken and formed (isolated molecules, 298.15 K, bond dissociation enthalpies in kcal/mol, from a machine-learned potential, ±0.5 kcal/mol)

CCCOC(=O)C(N)C(N)=O + S → NC(=O)C(N)S + CCCOC=O: ΔH 9.2 kcal/mol
  broken: C-C in CCCOC(=O)C(N)C(N)=O 75.2, S-H in S 90.9
  formed: C-S in NC(=O)C(N)S 58.1, C-H in CCCOC=O 98.8

COC(=O)CC(O)CC(C)=O + BrBr → Br + COC(=O)CC(O)CC(=O)CBr: ΔH -7.8 kcal/mol
  broken: H-C in COC(=O)CC(O)CC(C)=O 96.5, Br-Br in BrBr 46.0
  formed: H-Br in Br 87.2, C-Br in COC(=O)CC(O)CC(=O)CBr 63.1

CC(=O)CC(O)C#N + Cl → CC(=O)Cl + CC(O)C#N: ΔH 1.8 kcal/mol
  broken: C-C in CC(=O)CC(O)C#N 86.7, Cl-H in Cl 103.0
  formed: C-Cl in CC(=O)Cl 84.2, C-H in CC(O)C#N 103.7